**Calculated electron affinities of radicals (isolated molecules, 298.15 K, ±2 kJ/mol)**

radical: anion, electron affinity (kJ/mol)
N[CH]C(=O)C=CCC(F)(F)F: N[CH-]C(=O)C=CCC(F)(F)F, 158.4
[NH]CC(=O)C=CCC(F)(F)F: [NH-]CC(=O)C=CCC(F)(F)F, 165.9
[CH2]C(=O)NCC(=N)C1CO1: [CH2-]C(=O)NCC(=N)C1CO1, 187.6
CC(=N[O])S(C)=O: CC(=N[O-])S(C)=O, 216.8
[CH2]C(=O)Nc1cccc(C(=O)NCBr)c1: [CH2-]C(=O)Nc1cccc(C(=O)NCBr)c1, 226.5
[CH2]S(=O)C(C)=NO: [CH2-]S(=O)C(C)=NO, 230.9
[NH]c1cccnc1[N+](=O)[O-]: [NH-]c1cccnc1[N+](=O)[O-], 276.5
CC(=O)[N]CC(=N)C1CO1: CC(=O)[N-]CC(=N)C1CO1, 300.5
CC(=O)[N]c1cccc(C(=O)NCBr)c1: CC(=O)[N-]c1cccc(C(=O)NCBr)c1, 305.6
NCCC(=O)COS([O])(=O)=O: NCCC(=O)COS(=O)(=O)[O-], 455.3